**Conformers (calculated, gas phase, atoms numbered as in the SMILES, hydrogens last, machine-learned potential, ±0.1 kcal/mol)**

**O=NC(CCO)CCO**

conformer	shape	energy above the lowest (kcal/mol)
1	O1-N2-C3-C4 -112°; N2-C3-C4-C5 71°; C3-C4-C5-O6 64°; C4-C5-O6-H15 -173°; N2-C3-C7-C8 -68°	0.00
2	O1-N2-C3-C4 105°; N2-C3-C4-C5 -83°; C3-C4-C5-O6 -64°; C4-C5-O6-H15 -54°; N2-C3-C7-C8 154°	0.72
3	O1-N2-C3-C4 111°; N2-C3-C4-C5 -170°; C3-C4-C5-O6 -179°; C4-C5-O6-H15 -63°; N2-C3-C7-C8 71°	0.73
4	O1-N2-C3-C4 124°; N2-C3-C4-C5 -70°; C3-C4-C5-O6 179°; C4-C5-O6-H15 -179°; N2-C3-C7-C8 -77°	0.89
5	O1-N2-C3-C4 -133°; N2-C3-C4-C5 -64°; C3-C4-C5-O6 -77°; C4-C5-O6-H15 -179°; N2-C3-C7-C8 -74°	1.02

**O=N[C@H](CCc1ccccc1)C1CC1**

conformer	shape	energy above the lowest (kcal/mol)
1	O1-N2-C3-C4 -126°; N2-C3-C4-C5 69°; C3-C4-C5-C6 63°; C4-C5-C6-C7 -105°; N2-C3-C12-C13 -82°	0.00
2	O1-N2-C3-C4 -129°; N2-C3-C4-C5 66°; C3-C4-C5-C6 -178°; C4-C5-C6-C7 74°; N2-C3-C12-C13 -80°	0.77
3	O1-N2-C3-C4 -123°; N2-C3-C4-C5 178°; C3-C4-C5-C6 -62°; C4-C5-C6-C7 -54°; N2-C3-C12-C13 -74°	0.79
4	O1-N2-C3-C4 -121°; N2-C3-C4-C5 180°; C3-C4-C5-C6 -179°; C4-C5-C6-C7 97°; N2-C3-C12-C13 -76°	1.14
5	O1-N2-C3-C4 17°; N2-C3-C4-C5 67°; C3-C4-C5-C6 59°; C4-C5-C6-C7 -101°; N2-C3-C12-C13 -76°	1.16

**O=N[C@H](CCl)C[C@@H]1CO1**

conformer	shape	energy above the lowest (kcal/mol)
1	O1-N2-C3-C4 -129°; N2-C3-C4-Cl5 69°; N2-C3-C6-C7 65°; C3-C6-C7-C8 148°	0.00
2	O1-N2-C3-C4 4°; N2-C3-C4-Cl5 169°; N2-C3-C6-C7 63°; C3-C6-C7-C8 146°	0.00
3	O1-N2-C3-C4 14°; N2-C3-C4-Cl5 71°; N2-C3-C6-C7 72°; C3-C6-C7-C8 148°	0.14
4	O1-N2-C3-C4 -129°; N2-C3-C4-Cl5 68°; N2-C3-C6-C7 -65°; C3-C6-C7-C8 -88°	0.60
5	O1-N2-C3-C4 -121°; N2-C3-C4-Cl5 173°; N2-C3-C6-C7 58°; C3-C6-C7-C8 146°	0.79

**O=NC(CCl)CCl**

conformer	shape	energy above the lowest (kcal/mol)
1	O1-N2-C3-C4 0°; N2-C3-C4-Cl5 174°; N2-C3-C6-Cl7 69°	0.00
2	O1-N2-C3-C4 131°; N2-C3-C4-Cl5 -68°; N2-C3-C6-Cl7 179°	1.19
3	O1-N2-C3-C4 -119°; N2-C3-C4-Cl5 72°; N2-C3-C6-Cl7 74°	1.23
4	O1-N2-C3-C4 -122°; N2-C3-C4-Cl5 68°; N2-C3-C6-Cl7 -68°	1.50
5	O1-N2-C3-C4 -122°; N2-C3-C4-Cl5 178°; N2-C3-C6-Cl7 65°	1.86

**O=N[C@H](CCl)COC(F)(F)F**

conformer	shape	energy above the lowest (kcal/mol)
1	O1-N2-C3-C4 -2°; N2-C3-C4-Cl5 174°; N2-C3-C6-O7 70°; C3-C6-O7-C8 -177°; C6-O7-C8-F9 -177°	0.00
2	O1-N2-C3-C4 121°; N2-C3-C4-Cl5 -73°; N2-C3-C6-O7 -76°; C3-C6-O7-C8 173°; C6-O7-C8-F9 -61°	0.95
3	O1-N2-C3-C4 -130°; N2-C3-C4-Cl5 69°; N2-C3-C6-O7 178°; C3-C6-O7-C8 180°; C6-O7-C8-F9 61°	1.68
4	O1-N2-C3-C4 -118°; N2-C3-C4-Cl5 179°; N2-C3-C6-O7 69°; C3-C6-O7-C8 -177°; C6-O7-C8-F9 62°	1.78
5	O1-N2-C3-C4 -169°; N2-C3-C4-Cl5 69°; N2-C3-C6-O7 67°; C3-C6-O7-C8 180°; C6-O7-C8-F9 -60°	1.86